Computed bond dissociation enthalpies (gas phase, 298.15 K, some bonds left out, ±2 kJ/mol)

C#CC(N)C(=O)OCNC(C)=O

bond	radicals formed	bond dissociation enthalpy (kJ/mol)
C-N	C#C[CH]C(=O)OCNC(C)=O + [NH2] (amino radical)	294.4
C-H	C#C[C](N)C(=O)OCNC(C)=O + [H] (hydrogen atom)	303.5
C-C	C#C[CH]N + CC(=O)NCO[C]=O	306.0
C-C	C#CC(N)C(=O)OCN[C]=O + [CH3] (methyl radical)	374.7
C-N	C#CC(N)C(=O)OC[NH] + C[C]=O (acetyl radical)	411.4
C-H	C#CC(N)C(=O)OCNC([CH2])=O + [H] (hydrogen atom)	412.0
C-H	C#CC(N)C(=O)O[CH]NC(C)=O + [H] (hydrogen atom)	412.9
C-N	C#CC(N)C(=O)O[CH2] + CC([NH])=O	416.2
C-O	C#CC(N)[C]=O + CC(=O)NC[O]	421.9
C-C	[C]#C + CC(=O)NCOC(=O)[CH]N	422.7
N-H	C#CC([NH])C(=O)OCNC(C)=O + [H] (hydrogen atom)	431.2
N-H	C#CC(N)C(=O)OC[N]C(C)=O + [H] (hydrogen atom)	464.3
C-H	[C]#CC(N)C(=O)OCNC(C)=O + [H] (hydrogen atom)	556.6

O=C(C=C(O)Br)CS

bond	radicals formed	bond dissociation enthalpy (kJ/mol)
C-S	[CH2]C(=O)C=C(O)Br + [SH] (sulfanyl radical)	281.1
C-C	O=[C]C=C(O)Br + [CH2]S	343.1
C-H	O=C([CH]S)C=C(O)Br + [H] (hydrogen atom)	359.7
O-H	[O]C(Br)=CC(=O)CS + [H] (hydrogen atom)	365.0
S-H	O=C(C=C(O)Br)C[S] + [H] (hydrogen atom)	367.4
C-C	O=[C]CS + [CH]=C(O)Br	453.4
C-O	O=C(C=[C]Br)CS + [OH] (hydroxyl radical)	491.9
C-H	O=C([C]=C(O)Br)CS + [H] (hydrogen atom)	493.9